Calculated dissociation curves (gas phase, molecules kept rigid in the shapes that they have in contact, zero with the same shapes far apart, ±0.004 eV)

FC(F)[C@@H]1CN1 and CC=O, N···O

| distance (Å) | energy (eV) |
| --- | --- |
| 2.64 | -0.139 |
| 2.84 | -0.255 |
| 3.04 | -0.281 |
| 3.24 | -0.267 |
| 3.44 | -0.238 |
| 3.74 | -0.189 |
| 4.04 | -0.146 |
| 4.54 | -0.096 |
| 5.04 | -0.064 |
| 6.04 | -0.032 |
| 7.04 | -0.019 |
| 9.04 | -0.008 |

F and C[N+](=O)[O-], H···O

| distance (Å) | energy (eV) |
| --- | --- |
| 1.35 | -0.033 |
| 1.55 | -0.294 |
| 1.75 | -0.348 |
| 1.95 | -0.322 |
| 2.15 | -0.271 |
| 2.45 | -0.193 |
| 2.75 | -0.132 |
| 3.25 | -0.069 |
| 3.75 | -0.036 |
| 4.75 | -0.010 |
| 5.75 | -0.002 |
| 7.75 | 0.001 |

N#CC[C@@H](N)O and Oc1ccccc1, O···H

| distance (Å) | energy (eV) |
| --- | --- |
| 1.49 | -0.171 |
| 1.69 | -0.389 |
| 1.89 | -0.438 |
| 2.09 | -0.411 |
| 2.29 | -0.358 |
| 2.59 | -0.271 |
| 2.89 | -0.197 |
| 3.39 | -0.113 |
| 3.89 | -0.065 |
| 4.89 | -0.023 |
| 5.89 | -0.010 |
| 7.89 | -0.002 |

C#CC(=O)CF and Oc1ccccc1, O···H

| distance (Å) | energy (eV) |
| --- | --- |
| 1.63 | -0.147 |
| 1.83 | -0.256 |
| 2.03 | -0.280 |
| 2.23 | -0.266 |
| 2.43 | -0.239 |
| 2.73 | -0.194 |
| 3.03 | -0.154 |
| 3.53 | -0.106 |
| 4.03 | -0.074 |
| 5.03 | -0.039 |
| 6.03 | -0.022 |
| 8.03 | -0.010 |